## Calculated proton affinities of C#Cc1cccc2ccc(OC(C)=O)cc12 (gas phase, 298.15 K, from a machine-learned potential, ±0.03 eV)

ion formed	atom	proton affinity (eV)
C#Cc1cccc2ccc(OC(C)=[OH+])cc12	O	8.780
C#Cc1cccc2ccc([OH+]C(C)=O)cc12	O	7.957